**Tautomeric equilibria (calculated, gas phase, 298.15 K, from a machine-learned potential, ±0.02 eV)**

tautomer A: tautomer B; ΔH (A to B) (eV); ΔG (A to B) (eV)
CSc1ccc2[nH]c(F)nc2c1: CSc1ccc2nc(F)[nH]c2c1; -0.010; -0.011